Reaction thermochemistry (computed, isolated molecules, 298.15 K, ±0.02 eV):

reaction: heat of reaction (eV), ΔG (eV), log10 K
C[N+]([O-])=CS(C)=O + ClCl ⇌ C[N+]([O-])=CS(=O)CCl + Cl: -1.071, -1.051, 17.8
C[N+]([O-])=CS(C)=O + ClCl ⇌ CS(=O)C=[N+]([O-])CCl + Cl: -1.013, -0.993, 16.8
C[N+]([O-])=C[N+](=O)[O-] + 3 [H][H] ⇌ C[N+]([O-])=CN + 2 O: -5.345, -5.192, 87.8
C[N+]([O-])=C[N+](=O)[O-] + ClCl ⇌ O=[N+]([O-])C=[N+]([O-])CCl + Cl: -0.964, -0.932, 15.8
C[N+]([O-])=C[Si](C)(C)C + ClCl ⇌ C[Si](C)(C)C=[N+]([O-])CCl + Cl: -1.034, -1.016, 17.2
C[N+]([O-])=C[Si](C)(C)C + ClCl ⇌ C[N+]([O-])=C[Si](C)(C)CCl + Cl: -1.120, -1.103, 18.6
C[N+]([O-])=Cc1cccs1 + C ⇌ C=[N+](C)[O-] + Cc1cccs1: 0.567, 0.441, -7.5
C[N+]([O-])=Cc1cccs1 + ClCl ⇌ C[N+]([O-])=Cc1sccc1Cl + Cl: -1.248, -1.228, 20.8
C[N+]([O-])=Cc1cccs1 + ClCl ⇌ [O-][N+](=Cc1cccs1)CCl + Cl: -1.029, -1.015, 17.2
C[N+]([O-])=Cc1cccs1 + ClCl ⇌ C[N+]([O-])=Cc1ccc(Cl)s1 + Cl: -1.131, -1.114, 18.8
C=C(C)C=[N+]=[N-] + ClCl ⇌ C=C(C=[N+]=[N-])CCl + Cl: -1.145, -1.137, 19.2
C=C(C)C=[N+]=[N-] + [H][H] ⇌ CC(C)C=[N+]=[N-]: -0.997, -0.630, 10.7
C=C(C)C=[N+]=[N-] + C=CC=C ⇌ CC1(C=[N+]=[N-])CC=CCC1: -1.462, -0.817, 13.8
C=C(C)C=[N+]=[N-] + O ⇌ C=C(C)CO + N#N: -2.245, -2.225, 37.6
CC(=O)CC=[N+]=[N-] + CO ⇌ COC(C)(O)CC=[N+]=[N-]: -0.479, 0.131, -2.2
CC(=O)CC=[N+]=[N-] + O ⇌ CC(O)(O)CC=[N+]=[N-]: -0.333, 0.213, -3.6
CC(=O)CC=[N+]=[N-] + ClCl ⇌ [N-]=[N+]=CCC(=O)CCl + Cl: -1.071, -1.030, 17.4
CC(=O)CC=[N+]=[N-] + ClCl ⇌ CC(=O)C(Cl)C=[N+]=[N-] + Cl: -1.199, -1.160, 19.6
CC(C)(C)C=[N+]=[N-] + ClCl ⇌ CC(C)(C=[N+]=[N-])CCl + Cl: -1.251, -1.227, 20.7
CC(C)(C)C=[N+]=[N-] + O ⇌ CC(C)(C)CO + N#N: -2.501, -2.465, 41.7
CC(C)(C)C=[N+]=[N-] + C ⇌ CC(C)C + CC=[N+]=[N-]: 0.223, 0.121, -2.0
CC(C)(C)C=[N+]=[N-] + C ⇌ CC + CC(C)C=[N+]=[N-]: 0.225, 0.168, -2.8
CC(C)C=[N+]=[N-] + C ⇌ CC=[N+]=[N-] + CCC: 0.194, 0.094, -1.6
CC(C)C=[N+]=[N-] + O ⇌ CC(C)CO + N#N: -2.496, -2.462, 41.6
CC(C)C=[N+]=[N-] + ClCl ⇌ CC(C)(Cl)C=[N+]=[N-] + Cl: -1.446, -1.409, 23.8
CC(C)C=[N+]=[N-] + ClCl ⇌ CC(C=[N+]=[N-])CCl + Cl: -1.250, -1.225, 20.7
CP(C)C=[N+]=[N-] + ClCl ⇌ CP(C=[N+]=[N-])CCl + Cl: -1.093, -1.070, 18.1
CP(C)C=[N+]=[N-] + O ⇌ CP(C)CO + N#N: -2.140, -2.111, 35.7
CS(=O)C=[N+]=[N-] + O ⇌ CS(=O)CO + N#N: -2.606, -2.547, 43.0
CS(=O)C=[N+]=[N-] + ClCl ⇌ [N-]=[N+]=CS(=O)CCl + Cl: -1.072, -1.053, 17.8
C[Si](C)(C)C=[N+]=[N-] + O ⇌ C[Si](C)(C)CO + N#N: -1.934, -1.918, 32.4
C[Si](C)(C)C=[N+]=[N-] + ClCl ⇌ C[Si](C)(C=[N+]=[N-])CCl + Cl: -1.114, -1.092, 18.5
N#CC=[N+]=[N-] + O ⇌ [N-]=[N+]=CC(N)=O: -1.002, -0.515, 8.7
N#CC=[N+]=[N-] + C ⇌ C#N + CC=[N+]=[N-]: 0.382, 0.331, -5.6
N#CC=[N+]=[N-] + O ⇌ N#CCO + N#N: -2.330, -2.305, 39.0
N#CC=[N+]=[N-] + C ⇌ C=[N+]=[N-] + CC#N: 0.025, 0.000, 0.0